Isomers (calculated, isolated molecules, 298.15 K):

C18H23ClN2O3 (±0.3 kcal/mol)

isomer,enthalpy above the lowest of these (kcal/mol)
CN[C@]1([C@H](O)c2ccc3c(c2Cl)OC[C@@H](C#N)C3)CCC[C@@H]1CO,2.3
CN[C@]1([C@@H](O)c2ccc3c(c2Cl)OC[C@H](C#N)C3)CCC[C@H]1CO,2.1
CN[C@]1([C@H](O)c2ccc3c(c2Cl)OC[C@H](C#N)C3)CCC[C@H]1CO,1.2
CN[C@]1([C@H](O)c2ccc3c(c2Cl)OC[C@H](C#N)C3)CCC[C@@H]1CO,0.0

C6H6N2O3 (±0.2 kcal/mol)

isomer,enthalpy above the lowest of these (kcal/mol)
N#CC/C=N\C(=O)CC(=O)O,0.2
N#CC/C=N/C(=O)CC(=O)O,0.0

C9H10F3P (±0.6 kcal/mol)

isomer,enthalpy above the lowest of these (kcal/mol)
Cc1ccc(C[P@H]C(F)(F)F)cc1,9.6
CP(C)c1ccc(C(F)(F)F)cc1,0.0